Bond dissociation enthalpies of O=C(C=C(O)c1ccc(F)cc1)CC(F)(F)F (computed, gas phase, 298.15 K, some bonds left out, ±0.03 eV)

bond: radicals formed | bond dissociation enthalpy (eV)
- C-C: O=[C]C=C(O)c1ccc(F)cc1 + [CH2]C(F)(F)F | 3.839
- C-C: [CH2]C(=O)C=C(O)c1ccc(F)cc1 + F[C](F)F | 3.979
- O-H: [O]C(=CC(=O)CC(F)(F)F)c1ccc(F)cc1 + hydrogen atom ([H]) | 4.148
- C-H: O=C([CH]C(F)(F)F)C=C(O)c1ccc(F)cc1 + hydrogen atom ([H]) | 4.237
- C-C: O=[C]CC(F)(F)F + [CH]=C(O)c1ccc(F)cc1 | 4.825
- C-H: O=C(C=C(O)c1[c]cc(F)cc1)CC(F)(F)F + hydrogen atom ([H]) | 4.878
- C-O: O=C(C=[C]c1ccc(F)cc1)CC(F)(F)F + hydroxyl radical ([OH]) | 4.961
- C-H: O=C(C=C(O)c1c[c]c(F)cc1)CC(F)(F)F + hydrogen atom ([H]) | 5.014
- C-H: O=C([C]=C(O)c1ccc(F)cc1)CC(F)(F)F + hydrogen atom ([H]) | 5.028
- C-F: O=C(C=C(O)c1ccc(F)cc1)C[C](F)F + fluorine atom ([F]) | 5.484
- C-F: O=C(C=C(O)c1cc[c]cc1)CC(F)(F)F + fluorine atom ([F]) | 5.496